Interaction energies (calculated, gas phase, molecules kept rigid in the shapes that they have in contact, zero with the same shapes far apart, from a machine-learned potential, ±0.4 kJ/mol)

NC(=S)CCCl and CS, H···S

distance (Å): interaction energy (kJ/mol)
- 2.03: -16.5
- 2.23: -27.1
- 2.43: -29.6
- 2.63: -28.3
- 2.83: -25.2
- 3.13: -20.0
- 3.43: -15.2
- 3.93: -9.5
- 4.43: -6.0
- 5.43: -2.6
- 6.43: -1.3
- 8.43: -0.5

NCC(=O)NO and Fc1ccccc1, C···C

- 2.80: -11.7
- 3.00: -24.4
- 3.20: -27.2
- 3.40: -25.7
- 3.60: -22.6
- 3.90: -17.5
- 4.20: -13.2
- 4.70: -8.2
- 5.20: -5.2
- 6.20: -2.3
- 7.20: -1.3
- 9.20: -0.4

CC(C)=O and NC=O, O···H

- 1.60: -16.2
- 1.80: -34.1
- 2.00: -38.0
- 2.20: -35.9
- 2.40: -31.6
- 2.70: -24.6
- 3.00: -18.7
- 3.50: -12.0
- 4.00: -7.9
- 5.00: -3.8
- 6.00: -2.1
- 8.00: -0.9

CC[C@@H](C)SC and CC(C)=O, S···C

- 3.05: -13.2
- 3.25: -22.8
- 3.45: -25.1
- 3.65: -23.7
- 3.85: -21.0
- 4.15: -16.4
- 4.45: -12.4
- 4.95: -7.8
- 5.45: -4.9
- 6.45: -2.3
- 7.45: -1.2
- 9.45: -0.5

C=C=CCCO and CC#N, H···N

- 1.64: -14.6
- 1.84: -28.2
- 2.04: -31.3
- 2.24: -29.6
- 2.44: -26.2
- 2.74: -20.6
- 3.04: -15.7
- 3.54: -9.9
- 4.04: -6.3
- 5.04: -2.8
- 6.04: -1.4
- 8.04: -0.5

[NH4+] and Cl, H···Cl

- 1.82: -16.8
- 2.02: -32.5
- 2.22: -35.9
- 2.42: -34.0
- 2.62: -30.1
- 2.92: -23.9
- 3.22: -18.7
- 3.72: -12.7
- 4.22: -9.0
- 5.22: -5.1
- 6.22: -3.1
- 8.22: -1.6